## Enthalpies of homolysis (computed, gas phase, 298.15 K, machine-learned potential, ±0.5 kcal/mol)

### C=CC(N=C=O)C1CO1

bond  radicals formed            enthalpy of homolysis (kcal/mol)
C-N   C=C[CH]C1CO1 + [N]=C=O     76.3
C-H   C=C[C](N=C=O)C1CO1 + [H]   77.0
C-C   C=C[CH]N=C=O + [CH]1CO1    77.1
C-C   [CH]=C + O=C=N[CH]C1CO1    91.3
C-H   C=CC(N=C=O)[C]1CO1 + [H]   103.4
C-H   C=CC(N=C=O)C1[CH]O1 + [H]  104.8
C-H   C=[C]C(N=C=O)C1CO1 + [H]   110.4
C-H   [CH]=CC(N=C=O)C1CO1 + [H]  111.7

### O=C1OC(O)CC1Br

bond  radicals formed           enthalpy of homolysis (kcal/mol)
C-Br  O=C1[CH]CC(O)O1 + [Br]    61.4
C-H   O=C1OC(O)C[C]1Br + [H]    91.5
C-H   O=C1O[C](O)CC1Br + [H]    97.7
C-H   O=C1OC(O)[CH]C1Br + [H]   98.2
C-O   O=C1O[CH]CC1Br + [OH]     100.7
O-H   [O]C1CC(Br)C(=O)O1 + [H]  106.8

### NC(=O)c1cocc1S

bond  radicals formed          enthalpy of homolysis (kcal/mol)
S-H   NC(=O)c1cocc1[S] + [H]   76.9
C-S   NC(=O)c1[c]coc1 + [SH]   94.8
C-N   [NH2] + O=[C]c1cocc1S    99.3
C-C   N[C]=O + Sc1[c]coc1      110.0
N-H   [NH]C(=O)c1cocc1S + [H]  111.5
C-H   NC(=O)c1[c]occ1S + [H]   119.4
C-H   NC(=O)c1co[c]c1S + [H]   120.9

### CN(CO)C(=O)CF

bond  radicals formed          enthalpy of homolysis (kcal/mol)
C-C   CN([C]=O)CO + [CH2]F     85.4
C-N   [CH3] + O=C(CF)[N]CO     91.1
C-O   [CH2]N(C)C(=O)CF + [OH]  92.4
C-N   C[N]C(=O)CF + [CH2]O     92.5
C-N   C[N]CO + O=[C]CF         92.8
C-H   CN(CO)C(=O)[CH]F + [H]   94.6
C-H   [CH2]N(CO)C(=O)CF + [H]  94.7
C-H   CN([CH]O)C(=O)CF + [H]   96.5
C-F   [CH2]C(=O)N(C)CO + [F]   105.8
O-H   CN(C[O])C(=O)CF + [H]    107.8

### CCC=CNC(C)=O

bond  radicals formed          enthalpy of homolysis (kcal/mol)
C-C   [CH3] + [CH2]C=CNC(C)=O  72.4
C-N   CCC=C[NH] + C[C]=O       81.1
C-H   C[CH]C=CNC(C)=O + [H]    82.8
C-C   CCC=CN[C]=O + [CH3]      88.9
N-H   CCC=C[N]C(C)=O + [H]     92.9
C-H   [CH2]C(=O)NC=CCC + [H]   97.9
C-C   [CH2]C + [CH]=CNC(C)=O   101.1
C-H   [CH2]CC=CNC(C)=O + [H]   101.6
C-H   CC[C]=CNC(C)=O + [H]     109.3
C-H   CCC=[C]NC(C)=O + [H]     109.9
C-N   [CH]=CCC + CC([NH])=O    110.1

### C#CCC(F)C#C

bond  radicals formed       enthalpy of homolysis (kcal/mol)
C-C   C#C[CH2] + C#C[CH]F   68.9
C-H   C#CC[C](F)C#C + [H]   89.4
C-H   C#C[CH]C(F)C#C + [H]  90.8
C-F   C#C[CH]CC#C + [F]     100.1
C-C   C#CC[CH]F + [C]#C     122.7
C-C   [C]#C + C#CC([CH2])F  125.8
C-H   [C]#CCC(F)C#C + [H]   133.7
C-H   [C]#CC(F)CC#C + [H]   133.8

### [N-]=[N+]=CC(=O)CS

bond  radicals formed               enthalpy of homolysis (kcal/mol)
C-S   [CH2]C(=O)C=[N+]=[N-] + [SH]  68.6
C-C   [N-]=[N+]=C[C]=O + [CH2]S     76.4
C-H   [N-]=[N+]=CC(=O)[CH]S + [H]   83.5
S-H   [N-]=[N+]=CC(=O)C[S] + [H]    87.0
C-C   [CH]=[N+]=[N-] + O=[C]CS      89.0
C-H   [N-]=[N+]=[C]C(=O)CS + [H]    104.8

### NNc1cnsc1

bond  radicals formed      enthalpy of homolysis (kcal/mol)
N-N   [NH2] + [NH]c1cnsc1  53.1
N-H   N[N]c1cnsc1 + [H]    74.2
N-H   [NH]Nc1cnsc1 + [H]   80.6
C-N   [NH]N + [c]1cnsc1    84.9
C-H   NNc1[c]nsc1 + [H]    110.6
C-H   NNc1[c]snc1 + [H]    117.4